Reaction enthalpies from bond strengths (calculated, gas phase, 298.15 K, bond dissociation enthalpies in kcal/mol, ±0.6 kcal/mol):

O=CCC(=O)c1cccc(CO)c1 + ClCl (chlorine) -> Cl (hydrogen chloride) + O=CCC(=O)c1cccc(C(O)Cl)c1
Broken: H-C in O=CCC(=O)c1cccc(CO)c1 82.7, Cl-Cl in ClCl (chlorine) 57.8
Formed: H-Cl in Cl (hydrogen chloride) 103.0, C-Cl in O=CCC(=O)c1cccc(C(O)Cl)c1 70.3
ΔH = 140.5 - 173.3 = -32.8 kcal/mol

O=CCC(=O)c1cccc(Cc2ccccc2)c1 + ClCl (chlorine) -> Clc1ccccc1 (chlorobenzene) + O=CCC(=O)c1cccc(CCl)c1
Broken: C-C in O=CCC(=O)c1cccc(Cc2ccccc2)c1 92.5, Cl-Cl in ClCl (chlorine) 57.8
Formed: C-Cl in Clc1ccccc1 (chlorobenzene) 96.9, C-Cl in O=CCC(=O)c1cccc(CCl)c1 72.7
ΔH = 150.3 - 169.6 = -19.3 kcal/mol